Electron affinities of radicals, computed (isolated molecules, 298.15 K, machine-learned potential, ±0.6 kcal/mol)

radical,anion,electron affinity (kcal/mol)
COc1ccc(C(C)=C[CH]C(=O)O)cc1,COc1ccc(C(C)=C[CH-]C(=O)O)cc1,43.2
O=C[CH]CCCON=O,O=C[CH-]CCCON=O,49.4
[CH2]S(=O)(=O)c1cc(C(=O)OC)nc(C(=O)OC)n1,[CH2-]S(=O)(=O)c1cc(C(=O)OC)nc(C(=O)OC)n1,65.9
COc1ccc(C(C)=CCC([O])=O)cc1,COc1ccc(C(C)=CCC(=O)[O-])cc1,82.2